Calculated bond dissociation enthalpies (gas phase, 298.15 K, machine-learned potential, ±2 kJ/mol)

CSc1cnccc1O

| bond | radicals formed | bond dissociation enthalpy (kJ/mol) |
| --- | --- | --- |
| C-S | [CH3] + Oc1ccncc1[S] | 269.1 |
| C-S | C[S] + Oc1[c]cncc1 | 378.3 |
| O-H | CSc1cnccc1[O] + [H] | 381.2 |
| C-H | [CH2]Sc1cnccc1O + [H] | 399.6 |
| C-H | CSc1[c]nccc1O + [H] | 450.6 |
| C-H | CSc1cn[c]cc1O + [H] | 450.7 |
| C-H | CSc1cnc[c]c1O + [H] | 480.9 |
| C-O | CSc1[c]ccnc1 + [OH] | 483.3 |

CCc1coc(N(C)C)n1

| bond | radicals formed | bond dissociation enthalpy (kJ/mol) |
| --- | --- | --- |
| C-N | CCc1coc([N]C)n1 + [CH3] | 290.3 |
| C-C | [CH3] + [CH2]c1coc(N(C)C)n1 | 325.0 |
| C-H | C[CH]c1coc(N(C)C)n1 + [H] | 365.1 |
| C-H | [CH2]N(C)c1nc(CC)co1 + [H] | 385.9 |
| C-H | [CH2]Cc1coc(N(C)C)n1 + [H] | 426.8 |
| C-N | CCc1co[c]n1 + C[N]C | 449.8 |
| C-C | [CH2]C + CN(C)c1n[c]co1 | 460.8 |
| C-H | CCc1[c]oc(N(C)C)n1 + [H] | 508.5 |

CC(C)(C)CCOS(=O)(=O)O

| bond | radicals formed | bond dissociation enthalpy (kJ/mol) |
| --- | --- | --- |
| O-S | CC(C)(C)CC[O] + O=[S](=O)O | 356.9 |
| C-C | [CH3] + C[C](C)CCOS(=O)(=O)O | 363.5 |
| C-C | C[C](C)C + [CH2]COS(=O)(=O)O | 364.9 |
| C-O | [CH2]CC(C)(C)C + [O]S(=O)(=O)O | 378.3 |
| C-C | [CH2]C(C)(C)C + [CH2]OS(=O)(=O)O | 385.0 |
| O-S | CC(C)(C)CCO[S](=O)=O + [OH] | 390.2 |
| C-H | CC(C)(C)C[CH]OS(=O)(=O)O + [H] | 412.9 |
| C-H | CC(C)(C)[CH]COS(=O)(=O)O + [H] | 419.0 |
| C-H | [CH2]C(C)(C)CCOS(=O)(=O)O + [H] | 426.5 |
| O-H | CC(C)(C)CCOS([O])(=O)=O + [H] | 454.8 |

CC#CC(C)(N)O

| bond | radicals formed | bond dissociation enthalpy (kJ/mol) |
| --- | --- | --- |
| C-N | CC#C[C](C)O + [NH2] | 316.4 |
| C-C | CC#C[C](N)O + [CH3] | 319.5 |
| C-O | CC#C[C](C)N + [OH] | 345.1 |
| C-H | [CH2]C#CC(C)(N)O + [H] | 382.2 |
| N-H | CC#CC(C)([NH])O + [H] | 428.8 |
| C-H | [CH2]C(N)(O)C#CC + [H] | 434.8 |
| O-H | CC#CC(C)(N)[O] + [H] | 443.7 |
| C-C | [C]#CC + C[C](N)O | 488.9 |
| C-C | [CH3] + [C]#CC(C)(N)O | 527.1 |

N#CN1CCC(Br)C1

| bond | radicals formed | bond dissociation enthalpy (kJ/mol) |
| --- | --- | --- |
| C-Br | N#CN1C[CH]CC1 + [Br] | 286.2 |
| C-H | N#CN1[CH]C(Br)CC1 + [H] | 368.6 |
| C-H | N#CN1[CH]CC(Br)C1 + [H] | 393.5 |
| C-H | N#CN1C[CH]C(Br)C1 + [H] | 403.4 |
| C-H | N#CN1CC[C](Br)C1 + [H] | 408.2 |
| C-N | [C]#N + BrC1CC[N]C1 | 447.6 |

N#CN1CCOC(C2CC2)C1

| bond | radicals formed | bond dissociation enthalpy (kJ/mol) |
| --- | --- | --- |
| C-H | N#CN1CCO[C](C2CC2)C1 + [H] | 397.8 |
| C-H | N#CN1[CH]COC(C2CC2)C1 + [H] | 401.0 |
| C-H | N#CN1[CH]C(C2CC2)OCC1 + [H] | 407.7 |
| C-H | N#CN1C[CH]OC(C2CC2)C1 + [H] | 412.2 |
| C-C | N#CN1C[CH]OCC1 + [CH]1CC1 | 414.2 |
| C-H | N#CN1CCOC([C]2CC2)C1 + [H] | 452.2 |
| C-H | N#CN1CCOC(C2[CH]C2)C1 + [H] | 456.2 |
| C-N | [C]#N + C1COC(C2CC2)C[N]1 | 459.0 |

CC(=O)NC1CC(=O)N(C(C)C)C1

| bond | radicals formed | bond dissociation enthalpy (kJ/mol) |
| --- | --- | --- |
| C-C | C[CH]N1CC(NC(C)=O)CC1=O + [CH3] | 347.7 |
| C-C | [CH3] + CC(C)N1CC(N[C]=O)CC1=O | 372.1 |
| C-H | CC(=O)NC1[CH]N(C(C)C)C(=O)C1 + [H] | 389.6 |
| C-H | CC(=O)N[C]1CC(=O)N(C(C)C)C1 + [H] | 391.9 |
| C-N | CC([NH])=O + CC(C)N1C[CH]CC1=O | 398.0 |
| C-H | C[C](C)N1CC(NC(C)=O)CC1=O + [H] | 398.8 |
| C-N | CC(=O)NC1C[N]C(=O)C1 + C[CH]C | 399.3 |
| C-H | CC(=O)NC1[CH]C(=O)N(C(C)C)C1 + [H] | 405.6 |
| C-N | C[C]=O + CC(C)N1CC([NH])CC1=O | 406.5 |
| C-H | [CH2]C(=O)NC1CC(=O)N(C(C)C)C1 + [H] | 411.9 |
| C-H | [CH2]C(C)N1CC(NC(C)=O)CC1=O + [H] | 427.5 |
| N-H | CC(=O)[N]C1CC(=O)N(C(C)C)C1 + [H] | 452.1 |